**Electron affinities of radicals, computed (gas phase, 298.15 K, machine-learned potential, ±2 kJ/mol)**

radical: anion, electron affinity (kJ/mol)
CN(C)C1=C[N]C(C(N)=O)=N1: CN(C)c1c[n-]c(C(N)=O)n1, 233
CN(C)c1c[nH]c(C([NH])=O)n1: CN(C)c1c[nH]c(C([NH-])=O)n1, 301